Bonds broken and formed, calculated (isolated molecules, 298.15 K, bond dissociation enthalpies in kcal/mol, from a machine-learned potential, ±0.5 kcal/mol):

CS(=O)CCC(C)(C)C + hydrogen fluoride (F) -> CS(=O)CF + neopentane (CC(C)(C)C): ΔH 15.9 kcal/mol
  broken: C-C in CS(=O)CCC(C)(C)C 89.8, F-H in hydrogen fluoride (F) 136.3
  formed: C-F in CS(=O)CF 107.7, C-H in neopentane (CC(C)(C)C) 102.5